**Computed geometry (gas phase, Å, at the energy minimum)**

14
C3H6N2O2Si
C -1.283 -0.222 0.399
N 2.285 0.171 -0.340
H 0.458 -0.827 1.418
H -3.130 -0.452 -1.584
C 1.006 0.219 -0.405
H -3.143 1.608 -0.349
C 0.050 -0.322 0.550
H 0.631 0.726 -1.286
O 2.974 0.193 1.801
Si -2.282 0.580 -0.960
N 2.762 -0.505 0.833
H -1.874 -0.675 1.190
H -1.425 1.199 -1.985
O 2.970 -1.693 0.716
SMILES: O=[N+]([O-])/N=C\C=C/[SiH3]

14
C3H6N2O2Si
C -0.207 -1.344 -0.991
O -2.976 -0.383 -1.343
H 0.465 -2.189 -0.882
H 1.220 0.784 3.337
C -0.000 -0.199 -0.114
N -1.099 -1.493 -1.898
H 2.658 1.783 1.698
H -0.672 0.646 -0.214
O -1.639 0.482 -2.825
N -1.968 -0.356 -2.016
H 1.631 -1.067 0.841
C 0.992 -0.188 0.792
H 0.290 2.278 1.676
Si 1.307 1.246 1.940
SMILES: O=[N+]([O-])/N=C\C=C\[SiH3]

23
C9H7N3O4
C 0.144 -0.500 1.361
H -0.451 0.464 -1.892
H 1.239 1.664 -3.060
C 1.856 1.624 -2.166
N 3.366 2.770 -3.418
H 2.008 0.958 -0.118
H -0.015 -1.336 3.341
C -0.498 -1.160 2.394
O -1.862 -2.477 4.323
O 4.554 2.913 -3.576
O -3.632 -2.673 3.087
C 0.137 0.404 -0.982
H -2.317 -0.591 -0.970
N -2.484 -2.306 3.286
C 1.359 0.966 -0.982
C -1.811 -0.751 -0.028
O 2.481 3.102 -4.185
H -3.480 -1.773 0.887
C -2.471 -1.412 0.998
N 3.021 2.161 -2.140
H 1.157 -0.155 1.511
C -0.502 -0.286 0.136
C -1.798 -1.605 2.192
SMILES: O=[N+]([O-])/N=C/C=C/c1ccc([N+](=O)[O-])cc1

23
C9H7N3O4
H 1.168 -2.167 -2.753
C -0.253 -0.446 0.765
C -0.854 -0.449 -0.499
C 2.067 -0.881 -1.278
N -2.406 1.972 2.608
C -1.870 1.129 1.531
O 4.035 -0.169 0.277
O -3.401 2.636 2.361
C -0.351 -1.271 -1.607
C -2.508 1.132 0.300
C 0.935 -1.505 -1.930
N 4.261 -0.521 -0.867
H -3.381 1.747 0.152
C -1.998 0.330 -0.708
N 3.248 -1.281 -1.578
O 5.276 -0.347 -1.497
H 1.916 -0.075 -0.566
H -0.305 0.360 2.767
O -1.823 1.955 3.681
H 0.591 -1.090 0.965
C -0.755 0.348 1.787
H -2.483 0.315 -1.674
H -1.110 -1.723 -2.235
SMILES: O=[N+]([O-])/N=C/C=C\c1ccc([N+](=O)[O-])cc1